# Calculated reaction thermochemistry (gas phase, 298.15 K, ±0.7 kcal/mol)

reaction: type | heat of reaction (kcal/mol) | ΔG (kcal/mol) | log10 K
CC#Cc1nnc[nH]1 + chlorine, ClCl → CC#Cc1nnc(Cl)[nH]1 + hydrogen chloride, Cl: chlorination of the aromatic ring | -25.9 | -25.4 | 18.6
CC#Cc1nnc[nH]1 + hydrogen, [H][H] → CC=Cc1nnc[nH]1: hydrogenation of the C#C bond to C=C | -42.2 | -32.6 | 23.9
NC(=O)CC=COc1ccccc1 + hydrogen bromide, Br → NC(=O)CCC(Br)Oc1ccccc1: addition of hydrogen bromide to the C=C bond | -17.5 | -6.7 | 4.9
NC(=O)CC=COc1ccccc1 + nitric acid, O[N+](=O)[O-] → NC(=O)CC=COc1ccc([N+](=O)[O-])cc1 + water, O: nitration of the aromatic ring with nitric acid | -29.7 | -28.8 | 21.1
O=S(=O)(CBr)NCC(F)(F)F + methane, C → CCNS(=O)(=O)CBr + fluoroform, FC(F)F: exchange of groups with methane | 5.8 | 3.5 | -2.6
O=S(=O)(CBr)NCC(F)(F)F + ammonia, N → NCS(=O)(=O)NCC(F)(F)F + hydrogen bromide, Br: exchange of bromine for amino | -1.8 | -1.7 | 1.2
CS(=O)(=O)CNc1cccc(C(N)=O)c1 + chlorine, ClCl → NC(=O)c1cccc(NCS(=O)(=O)CCl)c1 + hydrogen chloride, Cl: chlorination of a saturated carbon | -22.1 | -20.9 | 15.3
CS(=O)(=O)CNc1cccc(C(N)=O)c1 + chlorine, ClCl → CS(=O)(=O)CNc1cccc(C(N)=O)c1Cl + hydrogen chloride, Cl: chlorination of the aromatic ring | -24.9 | -24.1 | 17.7
COc1ccc(C=C=O)cc1 + chlorine, ClCl → COc1ccc(C=C=O)cc1Cl + hydrogen chloride, Cl: chlorination of the aromatic ring | -27.5 | -27.1 | 19.8
COc1ccc(C=C=O)cc1 + nitric acid, O[N+](=O)[O-] → COc1ccc(C=C=O)c([N+](=O)[O-])c1 + water, O: nitration of the aromatic ring with nitric acid | -28.6 | -26.9 | 19.7